**Calculated conformers (gas phase, atoms numbered as in the SMILES, hydrogens last, machine-learned potential, ±0.4 kJ/mol)**

C[C@@H]1C=C1CN:

| conformer | shape | relative energy (kJ/mol) |
| --- | --- | --- |
| 1 | C3-C4-C5-N6 1°; C4-C5-N6-H14 58° | 0.0 |
| 2 | C3-C4-C5-N6 122°; C4-C5-N6-H14 59° | 2.4 |
| 3 | C3-C4-C5-N6 -121°; C4-C5-N6-H14 57° | 2.7 |
| 4 | C3-C4-C5-N6 1°; C4-C5-N6-H14 -58° | 4.4 |
| 5 | C3-C4-C5-N6 -125°; C4-C5-N6-H14 -177° | 7.0 |

C[C@@H]1C=C1Cc1ccccc1:

| conformer | shape | relative energy (kJ/mol) |
| --- | --- | --- |
| 1 | C3-C4-C5-C6 -118°; C4-C5-C6-C7 -90° | 0.0 |
| 2 | C3-C4-C5-C6 -125°; C4-C5-C6-C7 101° | 0.1 |
| 3 | C3-C4-C5-C6 1°; C4-C5-C6-C7 89° | 0.6 |
| 4 | C3-C4-C5-C6 123°; C4-C5-C6-C7 89° | 1.4 |
| 5 | C3-C4-C5-C6 121°; C4-C5-C6-C7 -57° | 1.5 |

C[C@@H]1C=C1N(C)C:

| conformer | shape | relative energy (kJ/mol) |
| --- | --- | --- |
| 1 | C3-C4-N5-C6 -18° | 0.0 |
| 2 | C3-C4-N5-C6 18° | 0.3 |